# Bond strengths, calculated (gas phase, 298.15 K, some bonds left out, ±0.02 eV)

## CS(=O)(=O)c1ccnc(Cc2ccccc2)c1

bond,radicals formed,bond dissociation enthalpy (eV)
C-S,[CH3] + O=[S](=O)c1ccnc(Cc2ccccc2)c1,3.131
C-S,C[S](=O)=O + [c]1ccnc(Cc2ccccc2)c1,3.498
C-C,CS(=O)(=O)c1c[c]ncc1 + [CH2]c1ccccc1,3.839
C-C,[CH2]c1cc(S(C)(=O)=O)ccn1 + [c]1ccccc1,4.000
C-H,[CH2]S(=O)(=O)c1ccnc(Cc2ccccc2)c1 + [H],4.531
C-H,CS(=O)(=O)c1[c]cnc(Cc2ccccc2)c1 + [H],4.997
C-H,CS(=O)(=O)c1c[c]nc(Cc2ccccc2)c1 + [H],4.673
C-H,CS(=O)(=O)c1ccnc([CH]c2ccccc2)c1 + [H],3.554
C-H,CS(=O)(=O)c1ccnc(Cc2[c]cccc2)c1 + [H],4.882
C-H,CS(=O)(=O)c1ccnc(Cc2c[c]ccc2)c1 + [H],4.881
C-H,CS(=O)(=O)c1ccnc(Cc2cc[c]cc2)c1 + [H],4.897
C-H,CS(=O)(=O)c1[c]c(Cc2ccccc2)ncc1 + [H],4.958

## CC(=O)C1CCN(C(C)=O)C(=O)C1

bond,radicals formed,bond dissociation enthalpy (eV)
C-C,[CH3] + CC(=O)N1CCC([C]=O)CC1=O,3.697
C-C,C[C]=O + CC(=O)N1CC[CH]CC1=O,3.474
C-N,CC(=O)C1CC[N]C(=O)C1 + C[C]=O,4.139
C-C,CC(=O)C1CCN([C]=O)C(=O)C1 + [CH3],3.852
C-H,[CH2]C(=O)C1CCN(C(C)=O)C(=O)C1 + [H],4.180
C-H,CC(=O)[C]1CCN(C(C)=O)C(=O)C1 + [H],3.804
C-H,CC(=O)C1[CH]CN(C(C)=O)C(=O)C1 + [H],4.265
C-H,CC(=O)C1C[CH]N(C(C)=O)C(=O)C1 + [H],4.075
C-H,[CH2]C(=O)N1CCC(C(C)=O)CC1=O + [H],4.280
C-H,CC(=O)C1[CH]C(=O)N(C(C)=O)CC1 + [H],4.073

## CN(CC1CC1)C(=O)CC(C)(C)C

bond,radicals formed,bond dissociation enthalpy (eV)
C-N,[CH3] + CC(C)(C)CC(=O)[N]CC1CC1,3.823
C-N,C[N]C(=O)CC(C)(C)C + [CH2]C1CC1,3.761
C-C,[CH2]N(C)C(=O)CC(C)(C)C + [CH]1CC1,3.927
C-N,C[N]CC1CC1 + CC(C)(C)C[C]=O,3.870
C-C,CN([C]=O)CC1CC1 + [CH2]C(C)(C)C,3.675
C-C,[CH2]C(=O)N(C)CC1CC1 + C[C](C)C,3.589
C-C,C[C](C)CC(=O)N(C)CC1CC1 + [CH3],3.727
C-H,[CH2]N(CC1CC1)C(=O)CC(C)(C)C + [H],3.962
C-H,CN([CH]C1CC1)C(=O)CC(C)(C)C + [H],3.968
C-H,CN(C[C]1CC1)C(=O)CC(C)(C)C + [H],4.599
C-H,CN(CC1[CH]C1)C(=O)CC(C)(C)C + [H],4.720
C-H,CN(CC1CC1)C(=O)[CH]C(C)(C)C + [H],4.117
C-H,[CH2]C(C)(C)CC(=O)N(C)CC1CC1 + [H],4.435

## O=C(CCF)Oc1ccccc1

bond,radicals formed,bond dissociation enthalpy (eV)
C-C,[CH2]C(=O)Oc1ccccc1 + [CH2]F,3.807
C-F,[CH2]CC(=O)Oc1ccccc1 + [F],4.866
C-O,O=[C]CCF + [O]c1ccccc1,3.338
C-O,[O]C(=O)CCF + [c]1ccccc1,4.392
C-H,O=C([CH]CF)Oc1ccccc1 + [H],4.158
C-H,O=C(C[CH]F)Oc1ccccc1 + [H],4.362
C-H,O=C(CCF)Oc1[c]cccc1 + [H],4.940
C-H,O=C(CCF)Oc1c[c]ccc1 + [H],4.900
C-H,O=C(CCF)Oc1cc[c]cc1 + [H],4.918